Deprotonation enthalpies of NC(OCCCCl)Sc1ncn[nH]1, calculated (isolated molecules, 298.15 K, ±0.6 kcal/mol)

ion formed: atom | deprotonation enthalpy (kcal/mol)
NC(OCCCCl)Sc1ncn[n-]1: N | 334.4